Conformers of C#C[C@H]1O[C@H]1NC(=O)[C@H](OC)c1nnc[nH]1, computed (gas phase, atoms numbered as in the SMILES, hydrogens last, from a machine-learned potential, ±0.4 kJ/mol):

conformer: shape, energy above the lowest (kJ/mol)
1: O4-C5-N6-C7 -118°; C5-N6-C7-O8 -2°; N6-C7-C9-O10 -8°; C7-C9-O10-C11 157°; C7-C9-C12-N13 151°; hydrogen bond N16-H···O8 2.07 Å, 0.0
2: O4-C5-N6-C7 -135°; C5-N6-C7-O8 2°; N6-C7-C9-O10 164°; C7-C9-O10-C11 80°; C7-C9-C12-N13 -60°; hydrogen bond N6-H···N13 2.05 Å, 3.3
3: O4-C5-N6-C7 -128°; C5-N6-C7-O8 0°; N6-C7-C9-O10 163°; C7-C9-O10-C11 80°; C7-C9-C12-N13 -58°; hydrogen bond N6-H···N13 2.05 Å, 3.3